**Reaction thermochemistry (computed, gas phase, 298.15 K, from a machine-learned potential, ±0.8 kcal/mol)**

| reaction | heat of reaction (kcal/mol) | ΔG (kcal/mol) |
| --- | --- | --- |
| O=C(OCCl)c1cncc(O)c1 + Cl (hydrogen chloride) -> COC(=O)c1cncc(O)c1 + ClCl (chlorine) | 26.3 | 25.8 |
| COC(=O)c1cnc([N+](=O)[O-])c(O)c1 + O (water) -> COC(=O)c1cncc(O)c1 + O[N+](=O)[O-] (nitric acid) | 31.4 | 29.6 |
| CO (methanol) + O=C(O)c1cncc(O)c1 -> COC(=O)c1cncc(O)c1 + O (water) | -5.2 | -3.9 |
| COC(=O)c1cc(O)cnc1Cl + Cl (hydrogen chloride) -> COC(=O)c1cncc(O)c1 + ClCl (chlorine) | 24.8 | 24.3 |
| COC(=O)c1cncc(OC(C)=O)c1Cl + Cl (hydrogen chloride) -> COC(=O)c1cncc(OC(C)=O)c1 + ClCl (chlorine) | 23.6 | 22.9 |
| CC(=O)Oc1cncc(C(=O)O)c1 + CO (methanol) -> COC(=O)c1cncc(OC(C)=O)c1 + O (water) | -5.2 | -4.0 |
| CC(=O)Oc1cncc(C(=O)OCCl)c1 + Cl (hydrogen chloride) -> COC(=O)c1cncc(OC(C)=O)c1 + ClCl (chlorine) | 27.7 | 26.8 |
| COC(=O)c1cc(OC(C)=O)cnc1[N+](=O)[O-] + O (water) -> COC(=O)c1cncc(OC(C)=O)c1 + O[N+](=O)[O-] (nitric acid) | 23.1 | 21.8 |
| COC(=O)c1cc(S(C)(=O)=O)cnc1Cl + Cl (hydrogen chloride) -> COC(=O)c1cncc(S(C)(=O)=O)c1 + ClCl (chlorine) | 25.2 | 24.7 |
| COC(=O)c1cc(S(C)(=O)=O)cnc1[N+](=O)[O-] + O (water) -> COC(=O)c1cncc(S(C)(=O)=O)c1 + O[N+](=O)[O-] (nitric acid) | 21.8 | 20.5 |
| COC=O (methyl formate) + Cc1cncc(S(C)(=O)=O)c1 -> COC(=O)c1cncc(S(C)(=O)=O)c1 + C (methane) | -7.7 | -4.8 |
| COC(=O)c1cnc([N+](=O)[O-])c(S(C)(=O)=O)c1 + O (water) -> COC(=O)c1cncc(S(C)(=O)=O)c1 + O[N+](=O)[O-] (nitric acid) | 22.6 | 21.0 |
| COC(=O)c1cncc(S)c1Cl + Cl (hydrogen chloride) -> COC(=O)c1cncc(S)c1 + ClCl (chlorine) | 24.2 | 23.5 |
| CO (methanol) + O=C(O)c1cncc(S)c1 -> COC(=O)c1cncc(S)c1 + O (water) | -5.2 | -4.0 |
| COC=O (methyl formate) + Cc1cncc(S)c1 -> COC(=O)c1cncc(S)c1 + C (methane) | -8.5 | -5.7 |
| COC(=O)c1cncc(S)c1[N+](=O)[O-] + O (water) -> COC(=O)c1cncc(S)c1 + O[N+](=O)[O-] (nitric acid) | 20.9 | 19.1 |
| COC(=O)c1cncc([N+](=O)[O-])c1[N+](=O)[O-] + O (water) -> COC(=O)c1cncc([N+](=O)[O-])c1 + O[N+](=O)[O-] (nitric acid) | 14.2 | 12.5 |
| CO (methanol) + O=C(O)c1cncc([N+](=O)[O-])c1 -> COC(=O)c1cncc([N+](=O)[O-])c1 + O (water) | -5.6 | -4.4 |
| O=C(OCCl)c1cncc([N+](=O)[O-])c1 + Cl (hydrogen chloride) -> COC(=O)c1cncc([N+](=O)[O-])c1 + ClCl (chlorine) | 27.2 | 26.3 |
| COC(=O)c1cncc(N)c1 + 2 O (water) -> COC(=O)c1cncc([N+](=O)[O-])c1 + 3 [H][H] (hydrogen) | 112.7 | 109.5 |
| ClCOc1cncc(-c2ccccc2)c1 + Cl (hydrogen chloride) -> COc1cncc(-c2ccccc2)c1 + ClCl (chlorine) | 30.1 | 29.3 |
| COc1cc(-c2ccccc2)cnc1Cl + Cl (hydrogen chloride) -> COc1cncc(-c2ccccc2)c1 + ClCl (chlorine) | 29.6 | 29.0 |
| COc1cncc(-c2ccc([N+](=O)[O-])cc2)c1 + O (water) -> COc1cncc(-c2ccccc2)c1 + O[N+](=O)[O-] (nitric acid) | 30.3 | 28.8 |
| COc1cc(-c2ccccc2)cnc1[N+](=O)[O-] + O (water) -> COc1cncc(-c2ccccc2)c1 + O[N+](=O)[O-] (nitric acid) | 25.1 | 24.0 |
| CC(=O)c1cncc(OCCl)c1 + Cl (hydrogen chloride) -> COc1cncc(C(C)=O)c1 + ClCl (chlorine) | 29.3 | 28.6 |
| COc1cncc(C(C)(O)OC)c1 -> COc1cncc(C(C)=O)c1 + CO (methanol) | 6.8 | -6.5 |
| COc1cncc(C(C)=O)c1Cl + Cl (hydrogen chloride) -> COc1cncc(C(C)=O)c1 + ClCl (chlorine) | 22.4 | 21.8 |
| COc1cncc(C(C)O)c1 -> COc1cncc(C(C)=O)c1 + [H][H] (hydrogen) | 12.1 | 3.4 |
| COc1cnc([N+](=O)[O-])c(C2CC2)c1 + O (water) -> COc1cncc(C2CC2)c1 + O[N+](=O)[O-] (nitric acid) | 27.8 | 26.5 |
| COc1cc(C2CC2)cnc1Cl + Cl (hydrogen chloride) -> COc1cncc(C2CC2)c1 + ClCl (chlorine) | 29.6 | 29.0 |
| COc1cncc(C2CC2)c1Cl + Cl (hydrogen chloride) -> COc1cncc(C2CC2)c1 + ClCl (chlorine) | 27.2 | 26.7 |
| COc1cncc(C2(Cl)CC2)c1 + Cl (hydrogen chloride) -> COc1cncc(C2CC2)c1 + ClCl (chlorine) | 28.0 | 27.2 |